**Deprotonation enthalpies, computed (gas phase, 298.15 K, ±2 kJ/mol)**

CC(O)C#N:

ion formed   atom  deprotonation enthalpy (kJ/mol)
CC([O-])C#N  O     1492.6
C[C-](O)C#N  C     1577.7

CCNS(=O)(=O)c1cccc(S(C)(=O)=O)c1:

ion formed                             atom  deprotonation enthalpy (kJ/mol)
CC[N-]S(=O)(=O)c1cccc(S(C)(=O)=O)c1    N     1406.0
[CH2-]S(=O)(=O)c1cccc(S(=O)(=O)NCC)c1  C     1484.3

CS(=O)(=O)CNc1cccc(-c2ccccc2)c1:

ion formed                            atom  deprotonation enthalpy (kJ/mol)
CS(=O)(=O)C[N-]c1cccc(-c2ccccc2)c1    N     1445.1
CS(=O)(=O)[CH-]Nc1cccc(-c2ccccc2)c1   C     1497.8
[CH2-]S(=O)(=O)CNc1cccc(-c2ccccc2)c1  C     1504.1

NC(=O)CC(=O)C(=O)O:

ion formed              atom  deprotonation enthalpy (kJ/mol)
NC(=O)[CH-]C(=O)C(=O)O  C     1329.5
NC(=O)CC(=O)C(=O)[O-]   O     1362.9

N#CC1CCN(S)C1:

ion formed        atom  deprotonation enthalpy (kJ/mol)
N#CC1CCN([S-])C1  S     1435.9
N#C[C-]1CCN(S)C1  C     1538.0

OC1CC(Cl)C(Br)CS1:

ion formed            atom  deprotonation enthalpy (kJ/mol)
[O-]C1CC(Cl)C(Br)CS1  O     1458.4

COCNCC(C)(C)C:

ion formed        atom  deprotonation enthalpy (kJ/mol)
COC[N-]CC(C)(C)C  N     1581.7

CC(=O)Nc1ncc(C2CC2)cn1:

ion formed                   atom  deprotonation enthalpy (kJ/mol)
CC(=O)[N-]c1ncc(C2CC2)cn1    N     1471.4
[CH2-]C(=O)Nc1ncc(C2CC2)cn1  C     1538.5